# Computed proton affinities (isolated molecules, 298.15 K, from a machine-learned potential, ±1.8 kJ/mol)

## CSCS(C)(=O)=O

ion formed: atom | proton affinity (kJ/mol)
- CSCS(C)(=O)=[OH+]: O | 816
- C[SH+]CS(C)(=O)=O: S | 807

## CSCS(C)=O

- CSCS(C)=[OH+]: O | 891

## CSCSC

- CSC[SH+]C: S | 833

## CSCSCBr

- C[SH+]CSCBr: S | 828
- CSC[SH+]CBr: S | 805

## CSCSCC#N

- C[SH+]CSCC#N: S | 827
- CSCSCC#[NH+]: N | 801
- CSC[SH+]CC#N: S | 780

## CSCSCC(=O)O

- C[SH+]CSCC(=O)O: S | 859
- CSCSCC(O)=[OH+]: O | 837
- CSC[SH+]CC(=O)O: S | 827

## CSCSCC(C)C

- CSC[SH+]CC(C)C: S | 853
- C[SH+]CSCC(C)C: S | 842

## CSCSCC(F)(F)F

- C[SH+]CSCC(F)(F)F: S | 822
- CSC[SH+]CC(F)(F)F: S | 792

## CSCSCC(N)=O

- CSCSCC(N)=[OH+]: O | 898
- C[SH+]CSCC(N)=O: S | 863
- CSC[SH+]CC(N)=O: S | 853

## CSCSCC1CC1

- CSC[SH+]CC1CC1: S | 853
- C[SH+]CSCC1CC1: S | 844

## CSCSCCN

- CSCSCC[NH3+]: N | 948
- C[SH+]CSCCN: S | 842

## CSCSCCO

- C[SH+]CSCCO: S | 857
- CSC[SH+]CCO: S | 851